Conformers, computed (isolated molecules, atoms numbered as in the SMILES, hydrogens last, machine-learned potential, ±0.4 kJ/mol):

OC[C@H](CCl)C1CCC1:

conformer: shape, ΔE (kJ/mol)
1: H10-O1-C2-C3 173°; O1-C2-C3-C4 -59°; C2-C3-C4-Cl5 -65°; C2-C3-C6-C7 -68°, 0.0
2: H10-O1-C2-C3 -73°; O1-C2-C3-C4 -59°; C2-C3-C4-Cl5 -67°; C2-C3-C6-C7 -69°, 3.1
3: H10-O1-C2-C3 75°; O1-C2-C3-C4 61°; C2-C3-C4-Cl5 66°; C2-C3-C6-C7 -63°, 3.6
4: H10-O1-C2-C3 -57°; O1-C2-C3-C4 80°; C2-C3-C4-Cl5 -65°; C2-C3-C6-C7 -169°, 3.6
5: H10-O1-C2-C3 -177°; O1-C2-C3-C4 -61°; C2-C3-C4-Cl5 170°; C2-C3-C6-C7 -165°, 7.4

OC[C@H](CCl)CC(F)F:

1: H10-O1-C2-C3 86°; O1-C2-C3-C4 68°; C2-C3-C4-Cl5 174°; C2-C3-C6-C7 -55°; C3-C6-C7-F8 73°, 0.0
2: H10-O1-C2-C3 -87°; O1-C2-C3-C4 56°; C2-C3-C4-Cl5 51°; C2-C3-C6-C7 -175°; C3-C6-C7-F8 -72°, 2.9
3: H10-O1-C2-C3 -171°; O1-C2-C3-C4 62°; C2-C3-C4-Cl5 64°; C2-C3-C6-C7 -169°; C3-C6-C7-F8 175°, 3.2
4: H10-O1-C2-C3 -165°; O1-C2-C3-C4 62°; C2-C3-C4-Cl5 66°; C2-C3-C6-C7 71°; C3-C6-C7-F8 68°, 3.7
5: H10-O1-C2-C3 171°; O1-C2-C3-C4 178°; C2-C3-C4-Cl5 61°; C2-C3-C6-C7 -84°; C3-C6-C7-F8 -178°, 4.2

OC[C@H](CCl)CCc1ccccc1:

1: H14-O1-C2-C3 172°; O1-C2-C3-C4 -59°; C2-C3-C4-Cl5 -69°; C2-C3-C6-C7 -179°; C3-C6-C7-C8 58°, 0.0
2: H14-O1-C2-C3 -60°; O1-C2-C3-C4 85°; C2-C3-C4-Cl5 -62°; C2-C3-C6-C7 -59°; C3-C6-C7-C8 -59°, 1.9
3: H14-O1-C2-C3 -167°; O1-C2-C3-C4 67°; C2-C3-C4-Cl5 65°; C2-C3-C6-C7 -55°; C3-C6-C7-C8 -174°, 2.9
4: H14-O1-C2-C3 -171°; O1-C2-C3-C4 -168°; C2-C3-C4-Cl5 -67°; C2-C3-C6-C7 -177°; C3-C6-C7-C8 175°, 6.2
5: H14-O1-C2-C3 -78°; O1-C2-C3-C4 -171°; C2-C3-C4-Cl5 -69°; C2-C3-C6-C7 179°; C3-C6-C7-C8 55°, 6.2